Enthalpies of homolysis of O=C(O)CCC(=O)CC(O)c1ccccc1, computed (isolated molecules, 298.15 K, from a machine-learned potential, ±0.03 eV)

| bond | radicals formed | enthalpy of homolysis (eV) |
| --- | --- | --- |
| C-O | O=[C]CCC(=O)CC(O)c1ccccc1 + [OH] (hydroxyl radical) | 4.791 |
| C-C | O=[C]O + [CH2]CC(=O)CC(O)c1ccccc1 | 4.097 |
| C-C | [CH2]C(=O)O + [CH2]C(=O)CC(O)c1ccccc1 | 3.563 |
| C-C | [CH2]CC(=O)O + O=[C]CC(O)c1ccccc1 | 3.764 |
| C-C | O=[C]CCC(=O)O + [CH2]C(O)c1ccccc1 | 3.866 |
| C-C | [CH2]C(=O)CCC(=O)O + O[CH]c1ccccc1 | 3.132 |
| C-O | O=C(O)CCC(=O)C[CH]c1ccccc1 + [OH] (hydroxyl radical) | 3.788 |
| C-C | O=C(O)CCC(=O)C[CH]O + [c]1ccccc1 (phenyl radical) | 4.286 |
| O-H | [O]C(=O)CCC(=O)CC(O)c1ccccc1 + [H] (hydrogen atom) | 4.809 |
| C-H | O=C(O)[CH]CC(=O)CC(O)c1ccccc1 + [H] (hydrogen atom) | 4.188 |
| C-H | O=C(O)C[CH]C(=O)CC(O)c1ccccc1 + [H] (hydrogen atom) | 4.069 |
| C-H | O=C(O)CCC(=O)[CH]C(O)c1ccccc1 + [H] (hydrogen atom) | 4.115 |
| C-H | O=C(O)CCC(=O)C[C](O)c1ccccc1 + [H] (hydrogen atom) | 3.630 |
| O-H | [O]C(CC(=O)CCC(=O)O)c1ccccc1 + [H] (hydrogen atom) | 4.768 |
| C-H | O=C(O)CCC(=O)CC(O)c1[c]cccc1 + [H] (hydrogen atom) | 4.868 |
| C-H | O=C(O)CCC(=O)CC(O)c1c[c]ccc1 + [H] (hydrogen atom) | 4.883 |
| C-H | O=C(O)CCC(=O)CC(O)c1cc[c]cc1 + [H] (hydrogen atom) | 4.893 |